# Geometry (computed, gas phase, Å, at the energy minimum)

26
C10H12O4
O 0.99 -4.64 -0.89
H -1.95 4.79 2.29
C -0.33 -0.16 -2.25
H -1.65 2.72 -1.04
C -0.59 1.26 0.11
H -0.21 -0.73 -3.16
H 0.49 -0.32 1.05
H 2.77 -3.60 -1.14
C 1.40 -2.43 0.01
C 0.22 -0.67 -1.07
C -1.45 3.87 2.54
H -0.47 4.06 2.97
O -0.26 1.55 2.46
H -1.42 1.43 -3.16
H 2.42 -4.24 0.47
H 0.61 -2.57 0.75
C 0.09 0.04 0.12
H 0.54 -4.18 -1.60
O -1.33 3.15 1.31
C -1.14 1.77 -1.06
O 0.86 -1.86 -1.18
C -0.70 1.97 1.42
C -1.00 1.05 -2.24
H -2.04 3.29 3.25
C 1.98 -3.76 -0.40
H 2.17 -1.78 0.42

Structure: COC(=O)c1cccc(OCCO)c1

28
C11H15NO
H 0.81 1.43 1.89
H -4.04 -0.79 0.62
C 1.41 -0.20 0.63
C -3.01 -0.47 0.73
C 3.97 0.94 0.77
H -2.56 -1.08 1.52
C -2.27 -0.62 -0.59
N -0.20 -0.31 -1.82
H -0.85 1.02 -0.32
C 1.63 0.97 1.37
H -4.06 -0.29 -1.76
C 2.49 -0.78 -0.04
H 2.33 -1.68 -0.62
H -2.19 -1.68 -0.84
C -0.84 -0.06 -0.50
H 0.08 -1.84 0.26
H -3.10 1.17 -1.50
C 3.76 -0.22 0.03
H -0.46 -0.71 1.50
O 0.22 0.69 -2.35
C 2.90 1.53 1.44
C 0.03 -0.78 0.53
H 4.95 1.38 0.83
C -3.05 0.09 -1.70
H -2.58 -0.04 -2.67
H 4.58 -0.68 -0.49
H 3.05 2.43 2.02
H -3.01 0.57 1.06

Structure: CC(C)[C@@H](Cc1ccccc1)N=O